**Geometry (calculated, isolated molecules, Å, at the energy minimum)**

25
C7H12F3N3
H -0.9072 -2.6139 -0.0749
H -0.0720 1.8489 2.2017
N 1.3191 0.8619 0.3680
F -1.9813 1.4791 -2.0177
H -1.5953 -0.2335 -0.1497
H -1.2088 1.1828 3.1595
N -0.0218 0.3889 -1.4539
H -0.1221 2.1971 -0.3443
H 2.2123 0.5270 0.0322
N -0.7607 1.1089 2.2570
H 1.1534 -2.3729 1.2485
C -0.0779 -0.1703 2.1230
F -0.3200 1.5034 -3.3777
C -0.9240 0.7543 -2.4513
C -0.1678 -1.9574 -0.5283
F -1.4331 -0.3267 -3.0444
H 1.3185 2.0362 -1.3837
H -0.7988 -0.9741 2.2901
C -0.5619 -0.4742 -0.4013
H 0.7455 -0.3133 2.8342
C 0.4854 -0.2993 0.7265
H 1.9972 -1.6608 -0.1379
C 0.6291 1.5057 -0.7332
H 0.0425 -2.2945 -1.5389
C 1.0497 -1.7035 0.3963

Structure: NC[C@@]12CC[C@@H]1N(C(F)(F)F)CN2

25
C7H12F3N3
N -2.0587 -0.4583 -1.1006
H 0.4501 -0.1690 2.8478
C -0.1307 1.7118 -0.6114
F 2.7246 1.5785 -0.9940
F 2.5259 -0.3280 -1.9600
H 1.3966 0.6620 0.9530
N 0.6804 0.4860 -0.9854
C 1.0702 -1.3958 1.1037
H 0.7188 -2.2861 0.5934
H -0.6849 -1.5209 2.5694
H -2.8458 -1.0086 -1.4137
H -1.3188 -0.5579 -1.7829
H 2.0738 -1.5547 1.4838
C -0.5658 -0.0185 0.8670
H -0.8020 1.9594 -1.4281
C 0.8360 -0.0688 0.3563
H 0.5498 2.5415 -0.4155
H -1.2313 -1.9665 0.1811
F 1.5864 1.4289 -2.8112
N -0.8883 1.3867 0.6388
C -1.6021 -0.9382 0.1997
H -2.4663 -0.9338 0.8705
C -0.0068 -0.8116 2.1000
C 1.8601 0.7902 -1.6724
H -1.8712 1.4718 0.4108

Structure: NC[C@@]12CC[C@H]1N(C(F)(F)F)CN2